## Bonds broken and formed (calculated, isolated molecules, 298.15 K, bond dissociation enthalpies in kJ/mol, from a machine-learned potential, ±2 kJ/mol)

C=CC(OC(C)=O)C1CCC1 + F -> FC1CCC1 + C=CCOC(C)=O: ΔH 51.1 kJ/mol
  broken: C-C in C=CC(OC(C)=O)C1CCC1 317.2, F-H in F 570.3
  formed: C-F in FC1CCC1 488.4, C-H in C=CCOC(C)=O 348.0